Calculated positions (bohr) and forces (hartree/bohr, ±0.00018), a distorted molecule. Atoms in the order of the SMILES, hydrogens last

C=C[C@@H](C)OC/C=C\C(=C)C:

Energy above the relaxed shape: 0.2154 hartree

atom x y z Fx Fy Fz
C1 -1.034 -3.153 2.988 0.0071 0.0699 0.2605
C2 -2.278 -1.009 3.595 0.0114 -0.0505 -0.1516
C3 -3.556 0.520 1.442 0.0077 -0.0884 -0.0273
C4 -6.257 0.804 1.886 -0.0803 -0.0724 -0.0090
O5 -2.706 2.848 0.962 0.0352 0.0673 -0.0020
C6 -0.105 3.275 0.127 -0.0088 -0.1735 0.0750
C7 0.134 2.427 -2.351 -0.0394 0.0274 -0.0854
C8 1.742 1.047 -3.654 0.0857 0.0100 0.1988
C9 4.053 -0.211 -2.036 -0.1137 -0.1040 -0.1501
C10 5.594 0.753 -0.546 0.0254 0.0881 0.0543
C11 4.273 -3.160 -2.964 0.0730 0.0904 -0.0294
H12 0.240 -4.188 4.728 -0.0420 0.0279 -0.0504
H13 -0.728 -3.824 1.455 0.0279 -0.0798 -0.1948
H14 -2.223 -0.338 5.267 -0.0011 0.0475 0.1181
H15 -3.488 -0.765 -0.387 0.0095 0.0188 0.0298
H16 -7.260 1.642 0.232 0.0091 -0.0044 0.0147
H17 -7.394 -1.535 2.178 0.0384 0.0731 -0.0084
H18 -6.673 1.805 3.569 -0.0059 0.0115 0.0160
H19 1.259 1.927 1.365 -0.0299 0.0286 -0.0189
H20 0.376 4.933 0.630 0.0266 0.1263 0.0250
H21 -1.439 3.212 -3.503 0.0059 -0.0075 0.0031
H22 1.358 0.648 -5.342 -0.0181 -0.0378 -0.1386
H23 5.205 2.737 -0.156 0.0146 -0.0001 0.0055
H24 7.023 -0.193 0.382 0.0274 -0.0185 0.0179
H25 4.468 -3.039 -5.158 0.0040 -0.0058 0.0395
H26 6.022 -3.833 -2.017 -0.0150 -0.0072 -0.0124
H27 2.692 -4.158 -2.640 -0.0547 -0.0367 0.0200